Calculated forces (±0.009 eV/Å), one bond to hydrogen stretched or pressed. Atoms in the order of the SMILES, hydrogens last

molecule,bond,relaxed length (Å),length (Å),"force on H, away from its neighbour (eV/Å)",energy above the relaxed shape (eV)
O=N[C@H](C[C@@H]1CO1)c1cccs1,C3–H13,1.091,1.004,3.710,0.149
CC(C)(C)/C=C/C(=O)CCCl,C10–H26,1.084,1.409,-4.584,1.014
C=C/C=C(\B(O)O)C(=O)Cc1ccccc1,C10–H24,1.089,1.198,-2.655,0.161
CC#C[C@H]1CN1C=O,C7–H15,1.098,1.010,3.573,0.143
C=C(/C=C\C(=O)OC)C1CC1,C3–H14,1.085,0.998,3.821,0.152
CP(C)CC[C@H](Br)CO,C3–H15,1.089,1.002,3.755,0.151